Reaction enthalpies from bond strengths, calculated (gas phase, 298.15 K, bond dissociation enthalpies in kJ/mol, machine-learned potential, ±2 kJ/mol):

O=CC=NC(=O)Cc1ccco1 + methane (C) -> acetaldehyde (CC=O) + C=NC(=O)Cc1ccco1: ΔH 19 kJ/mol
  broken: C-C in O=CC=NC(=O)Cc1ccco1 359, C-H in methane (C) 438
  formed: C-C in acetaldehyde (CC=O) 353, C-H in C=NC(=O)Cc1ccco1 425

N#CC=CC=O + ammonia (N) -> formamide (NC=O) + acrylonitrile (C=CC#N): ΔH -37 kJ/mol
  broken: C-C in N#CC=CC=O 405, N-H in ammonia (N) 449
  formed: C-N in formamide (NC=O) 416, C-H in acrylonitrile (C=CC#N) 475

FC(F)(F)c1coc(C2CC2)n1 + methane (C) -> Cc1coc(C2CC2)n1 + fluoroform (FC(F)F): ΔH 9 kJ/mol
  broken: C-C in FC(F)(F)c1coc(C2CC2)n1 483, C-H in methane (C) 438
  formed: C-C in Cc1coc(C2CC2)n1 466, C-H in fluoroform (FC(F)F) 446

CCC(=O)C(=O)CBr + bromine (BrBr) -> O=C(Br)CBr + CCC(=O)Br: ΔH -71 kJ/mol
  broken: C-C in CCC(=O)C(=O)CBr 304, Br-Br in bromine (BrBr) 192
  formed: C-Br in O=C(Br)CBr 275, C-Br in CCC(=O)Br 292

C[Si](C)(C)CC(N)C#N + water (O) -> C[Si](C)(C)CO + N#CCN: ΔH 83 kJ/mol
  broken: C-C in C[Si](C)(C)CC(N)C#N 303, O-H in water (O) 496
  formed: C-O in C[Si](C)(C)CO 365, C-H in N#CCN 351